**Computed electron affinities of radicals (isolated molecules, 298.15 K, ±0.5 kcal/mol)**

radical                 anion                    electron affinity (kcal/mol)
CO[CH]S(=O)(=O)NCN(C)C  CO[CH-]S(=O)(=O)NCN(C)C  43.0
COCS(=O)(=O)[N]CN(C)C   COCS(=O)(=O)[N-]CN(C)C   74.8